# Conformers (calculated, gas phase, atoms numbered as in the SMILES, hydrogens last, from a machine-learned potential, ±0.1 kcal/mol)

## CC(=O)O[C@H]1CCN(N(C)C)C(=O)C1

conformer: shape | energy above the lowest (kcal/mol)
1: C1-C2-O4-C5 -180°; C2-O4-C5-C6 80°; C7-N8-N9-C10 -124° | 0.00
2: C1-C2-O4-C5 -180°; C2-O4-C5-C6 80°; C7-N8-N9-C10 124° | 0.38
3: C1-C2-O4-C5 -179°; C2-O4-C5-C6 -61°; C7-N8-N9-C10 123° | 3.23
4: C1-C2-O4-C5 179°; C2-O4-C5-C6 74°; C7-N8-N9-C10 -121° | 3.47
5: C1-C2-O4-C5 180°; C2-O4-C5-C6 80°; C7-N8-N9-C10 62° | 4.18

## CC(=O)Nc1c(CN)cccc1C(N)=O

1: C1-C2-N4-C5 -168°; C2-N4-C5-C6 -60°; C5-C6-C7-N8 117°; C6-C7-N8-H22 -71°; C11-C12-C13-N14 31°; hydrogen bond N4-H···O15 1.93 Å; hydrogen bond N8-H···O3 2.22 Å | 0.00
2: C1-C2-N4-C5 168°; C2-N4-C5-C6 63°; C5-C6-C7-N8 -109°; C6-C7-N8-H22 61°; C11-C12-C13-N14 -33°; hydrogen bond N4-H···O15 1.95 Å; hydrogen bond N8-H···O3 2.14 Å | 0.33
3: C1-C2-N4-C5 -166°; C2-N4-C5-C6 -67°; C5-C6-C7-N8 -66°; C6-C7-N8-H22 -56°; C11-C12-C13-N14 32°; hydrogen bond N4-H···O15 1.96 Å | 1.83
4: C1-C2-N4-C5 170°; C2-N4-C5-C6 61°; C5-C6-C7-N8 153°; C6-C7-N8-H22 71°; C11-C12-C13-N14 -32°; hydrogen bond N4-H···O15 1.95 Å | 1.87
5: C1-C2-N4-C5 -14°; C2-N4-C5-C6 -108°; C5-C6-C7-N8 -60°; C6-C7-N8-H22 176°; C11-C12-C13-N14 -150°; hydrogen bond N4-H···N8 2.12 Å | 2.04

## CC[Si](C)(C)c1cccnc1

1: C1-C2-Si3-C4 60°; C2-Si3-C6-C7 -59° | 0.00
2: C1-C2-Si3-C4 -60°; C2-Si3-C6-C7 -120° | 0.00
3: C1-C2-Si3-C4 -61°; C2-Si3-C6-C7 -65° | 0.31
4: C1-C2-Si3-C4 61°; C2-Si3-C6-C7 -115° | 0.32

## Cl[C@]12CC[C@H]1COC2

1: differs in other angles | 0.00
2: differs in other angles | 3.81

## CC[C@H](C)CCCO

1: C1-C2-C3-C4 -62°; C2-C3-C5-C6 -172°; C3-C5-C6-C7 175°; C5-C6-C7-O8 -64°; C6-C7-O8-H24 179° | 0.00
2: C1-C2-C3-C4 -173°; C2-C3-C5-C6 -178°; C3-C5-C6-C7 174°; C5-C6-C7-O8 -64°; C6-C7-O8-H24 -180° | 0.05
3: C1-C2-C3-C4 -62°; C2-C3-C5-C6 -173°; C3-C5-C6-C7 176°; C5-C6-C7-O8 -65°; C6-C7-O8-H24 67° | 0.13
4: C1-C2-C3-C4 -174°; C2-C3-C5-C6 -178°; C3-C5-C6-C7 173°; C5-C6-C7-O8 64°; C6-C7-O8-H24 -65° | 0.19
5: C1-C2-C3-C4 -174°; C2-C3-C5-C6 179°; C3-C5-C6-C7 58°; C5-C6-C7-O8 58°; C6-C7-O8-H24 -179° | 0.23

## CSC(F)(F)[C@H]1OCc2nc([C@@H](O)Nc3nnnn3C)n(C)c2O1

1: C1-S2-C3-F4 -58°; S2-C3-C6-O7 -57°; N10-C11-C12-O13 -116°; C11-C12-O13-H32 -178°; C11-C12-N14-C15 -170°; hydrogen bond O13-H···N16 2.11 Å | 0.00
2: C1-S2-C3-F4 -70°; S2-C3-C6-O7 54°; N10-C11-C12-O13 -114°; C11-C12-O13-H32 -177°; C11-C12-N14-C15 -171°; hydrogen bond O13-H···N16 2.11 Å | 0.37
3: C1-S2-C3-F4 166°; S2-C3-C6-O7 -53°; N10-C11-C12-O13 -144°; C11-C12-O13-H32 71°; C11-C12-N14-C15 -63°; hydrogen bond O13-H···N16 1.94 Å | 4.05
4: C1-S2-C3-F4 43°; S2-C3-C6-O7 63°; N10-C11-C12-O13 138°; C11-C12-O13-H32 -175°; C11-C12-N14-C15 175°; hydrogen bond O13-H···N16 2.07 Å | 4.22
5: C1-S2-C3-F4 -170°; S2-C3-C6-O7 63°; N10-C11-C12-O13 -142°; C11-C12-O13-H32 70°; C11-C12-N14-C15 -62°; hydrogen bond O13-H···N16 1.95 Å | 5.17